Conformers of CC(=O)/C=C/C=C\c1ccccc1, calculated (gas phase, atoms numbered as in the SMILES, hydrogens last, from a machine-learned potential, ±0.004 eV)

| conformer | shape | ΔE (eV) |
| --- | --- | --- |
| 1 | C1-C2-C4-C5 -1°; C4-C5-C6-C7 -177°; C6-C7-C8-C9 42° | 0.000 |
| 2 | C1-C2-C4-C5 180°; C4-C5-C6-C7 -174°; C6-C7-C8-C9 38° | 0.022 |
| 3 | C1-C2-C4-C5 0°; C4-C5-C6-C7 180°; C6-C7-C8-C9 90° | 0.069 |
| 4 | C1-C2-C4-C5 -179°; C4-C5-C6-C7 -35°; C6-C7-C8-C9 135° | 0.190 |
| 5 | C1-C2-C4-C5 0°; C4-C5-C6-C7 37°; C6-C7-C8-C9 -139° | 0.198 |